Vibrations, calculated (gas phase, harmonic)

**CCO[C@@H]1CCCC[C@@H]1NC, C9H19NO**

Harmonic vibrations (cm^-1): 34, 47, 82, 120, 141, 195, 226, 242, 254, 289, 305, 371, 394, 452, 468, 493, 591, 652, 768, 805, 823, 840, 875, 897, 925, 937, 970, 1013, 1040, 1052, 1080, 1098, 1106, 1136, 1152, 1157, 1176, 1186, 1190, 1211, 1247, 1282, 1290, 1307, 1334, 1343, 1358, 1372, 1373, 1391, 1396, 1408, 1411, 1443, 1456, 1486, 1490, 1492, 1495, 1500, 1504, 1508, 1508, 1532, 1534, 2976, 2984, 2992, 3008, 3015, 3023, 3030, 3036, 3037, 3048, 3070, 3075, 3077, 3085, 3095, 3116, 3128, 3133, 3519
Zero-point energy: 727.9 kJ/mol
Entropy at 298.15 K (vibrations below 60 cm^-1 counted as 60): 453.8 J/(mol K)
Rotational constants (GHz): 1.150, 0.971, 0.644

**CO[C@@]1(P(C)C)Cc2ncnnc2C[C@@]1(NO)N(C)C[C@@H](O)CO, C14H26N5O4P**

Harmonic vibrations (cm^-1): 29, 56, 67, 72, 75, 86, 105, 119, 146, 158, 160, 174, 183, 198, 208, 211, 223, 230, 247, 251, 259, 268, 278, 298, 299, 308, 332, 336, 347, 353, 372, 392, 406, 414, 444, 470, 489, 520, 540, 542, 573, 604, 625, 641, 670, 692, 704, 722, 739, 763, 774, 786, 839, 842, 858, 874, 910, 918, 934, 944, 964, 969, 972, 993, 1022, 1040, 1053, 1061, 1081, 1090, 1097, 1116, 1120, 1143, 1150, 1156, 1163, 1178, 1181, 1205, 1215, 1232, 1234, 1240, 1249, 1258, 1268, 1300, 1317, 1324, 1329, 1339, 1352, 1358, 1382, 1397, 1415, 1441, 1451, 1453, 1460, 1462, 1469, 1470, 1479, 1483, 1488, 1491, 1498, 1507, 1508, 1511, 1526, 1528, 1530, 1537, 1574, 1592, 3010, 3019, 3029, 3031, 3033, 3037, 3041, 3050, 3054, 3075, 3086, 3094, 3102, 3109, 3110, 3119, 3138, 3142, 3150, 3151, 3205, 3208, 3419, 3537, 3684, 3868
Zero-point energy: 1100.5 kJ/mol
Entropy at 298.15 K (vibrations below 60 cm^-1 counted as 60): 689.9 J/(mol K)
Rotational constants (GHz): 0.301, 0.200, 0.152

**CO[C@@]1(P(C)C)Cc2ncnnc2C[C@]1(NO)N(C)C[C@H](O)CO, C14H26N5O4P**

Harmonic vibrations (cm^-1): 35, 41, 47, 52, 61, 73, 93, 107, 122, 132, 146, 178, 179, 198, 208, 219, 222, 234, 243, 259, 265, 273, 276, 282, 290, 302, 308, 338, 344, 352, 362, 381, 391, 411, 418, 462, 466, 469, 508, 526, 589, 623, 638, 651, 673, 678, 698, 707, 720, 753, 784, 788, 832, 850, 859, 870, 908, 916, 934, 940, 946, 958, 967, 972, 983, 1009, 1049, 1062, 1074, 1088, 1094, 1100, 1125, 1143, 1146, 1152, 1171, 1177, 1185, 1215, 1217, 1228, 1238, 1248, 1276, 1280, 1300, 1315, 1318, 1326, 1334, 1344, 1362, 1365, 1372, 1385, 1391, 1404, 1431, 1450, 1455, 1460, 1467, 1469, 1473, 1478, 1479, 1482, 1488, 1489, 1497, 1507, 1512, 1512, 1522, 1524, 1574, 1596, 2990, 3005, 3008, 3025, 3028, 3030, 3030, 3054, 3078, 3079, 3095, 3095, 3106, 3109, 3110, 3129, 3135, 3138, 3139, 3143, 3178, 3206, 3503, 3660, 3796, 3819
Zero-point energy: 1097.9 kJ/mol
Entropy at 298.15 K (vibrations below 60 cm^-1 counted as 60): 703.9 J/(mol K)
Rotational constants (GHz): 0.279, 0.199, 0.162